A distorted molecule, computed positions (nm) and forces (kJ/mol/nm, ±9). Atoms in the order of the SMILES, hydrogens last

N#C/C=C\[C@H](O)Cl:

Energy above the relaxed shape: 8.0 kJ/mol

N1: at (0.1415, 0.2310, 0.1194); force (-291, -467, -941)
C2: at (0.1024, 0.1793, 0.0222); force (318, 650, 1280)
C3: at (0.0493, 0.1146, -0.0928); force (-302, -1344, 1093)
C4: at (-0.0144, -0.0044, -0.0827); force (68, 664, -1380)
C5: at (-0.0425, -0.0758, 0.0424); force (-709, -307, 825)
O6: at (-0.0095, -0.2088, 0.0306); force (208, -251, 107)
Cl7: at (-0.2245, -0.0622, 0.0750); force (303, 94, -142)
H8: at (0.0682, 0.1616, -0.1849); force (1, 357, -993)
H9: at (-0.0533, -0.0498, -0.1751); force (220, 111, 562)
H10: at (-0.0003, -0.0285, 0.1302); force (180, 104, 20)
H11: at (-0.0215, -0.2541, 0.1158); force (7, 389, -430)